# Calculated reaction enthalpies from bond strengths (gas phase, 298.15 K, bond dissociation enthalpies in kcal/mol, ±0.5 kcal/mol)

CN=Cc1cccs1 + OO (hydrogen peroxide) -> Oc1cccs1 (2-hydroxythiophene) + CN=CO
Broken: C-C in CN=Cc1cccs1 111.4, O-O in OO (hydrogen peroxide) 50.1
Formed: C-O in Oc1cccs1 (2-hydroxythiophene) 110.6, C-O in CN=CO 106.7
ΔH = 161.5 - 217.3 = -55.8 kcal/mol

CCC(=O)C=CCO + CCl (chloromethane) -> CC(=O)C=CCO + CCCl (chloroethane)
Broken: C-C in CCC(=O)C=CCO 83.5, C-Cl in CCl (chloromethane) 83.6
Formed: C-C in CC(=O)C=CCO 84.1, C-Cl in CCCl (chloroethane) 84.7
ΔH = 167.1 - 168.8 = -1.7 kcal/mol

C#CCC(N)OC + F (hydrogen fluoride) -> C#CCC(N)F + CO (methanol)
Broken: C-O in C#CCC(N)OC 84.6, F-H in F (hydrogen fluoride) 136.3
Formed: C-F in C#CCC(N)F 114.9, O-H in CO (methanol) 104.7
ΔH = 220.9 - 219.6 = 1.3 kcal/mol

CCCC(C)(C)C + [H][H] (hydrogen) -> CCC (propane) + CC(C)C (isobutane)
Broken: C-C in CCCC(C)(C)C 85.6, H-H in [H][H] (hydrogen) 104.1
Formed: C-H in CCC (propane) 101.4, C-H in CC(C)C (isobutane) 96.8
ΔH = 189.7 - 198.2 = -8.5 kcal/mol